Bond lengths and angles (calculated, isolated molecules, atoms numbered as in the SMILES, hydrogens last)

N#C[C@H]1CC[C@@H](C#N)CC1

| bond | length (Å) |
| --- | --- |
| N1#C2 | 1.157 |
| C2-C3 | 1.468 |
| C3-C4 | 1.535 |
| C4-C5 | 1.523 |
| C5-C6 | 1.533 |
| C6-C7 | 1.464 |
| C7#N8 | 1.156 |
| C6-C9 | 1.533 |
| C9-C10 | 1.523 |
| C10-C3 | 1.535 |

| angle | value (degrees) |
| --- | --- |
| N1-C2-C3 | 178.3 |
| C2-C3-C4 | 110.1 |
| C2-C3-C10 | 110.2 |
| C4-C3-C10 | 110.7 |
| C3-C4-C5 | 111.7 |
| C4-C5-C6 | 110.4 |
| C5-C6-C7 | 110.7 |
| C5-C6-C9 | 110.9 |
| C7-C6-C9 | 110.8 |
| C6-C7-N8 | 179.5 |
| C6-C9-C10 | 110.3 |
| C9-C10-C3 | 111.7 |

N#C[C@H]1CC[C@@H](C(F)(F)F)CC1

| bond | length (Å) |
| --- | --- |
| N1#C2 | 1.157 |
| C2-C3 | 1.468 |
| C3-C4 | 1.535 |
| C4-C5 | 1.524 |
| C5-C6 | 1.528 |
| C6-C7 | 1.509 |
| C7-F8 | 1.340 |
| C7-F9 | 1.338 |
| C7-F10 | 1.340 |
| C6-C11 | 1.528 |
| C11-C12 | 1.524 |
| C12-C3 | 1.535 |

| angle | value (degrees) |
| --- | --- |
| N1-C2-C3 | 178.7 |
| C2-C3-C4 | 110.2 |
| C2-C3-C12 | 110.2 |
| C4-C3-C12 | 110.6 |
| C3-C4-C5 | 111.7 |
| C4-C5-C6 | 110.4 |
| C5-C6-C7 | 111.1 |
| C5-C6-C11 | 110.9 |
| C7-C6-C11 | 111.2 |
| C6-C7-F8 | 111.6 |
| C6-C7-F9 | 112.3 |
| C6-C7-F10 | 111.5 |
| F8-C7-F9 | 107.1 |
| F8-C7-F10 | 106.9 |

N#C[C@H]1CC[C@H](C(F)(F)F)CC1

| bond | length (Å) |
| --- | --- |
| N1#C2 | 1.156 |
| C2-C3 | 1.465 |
| C3-C4 | 1.532 |
| C4-C5 | 1.523 |
| C5-C6 | 1.527 |
| C6-C7 | 1.509 |
| C7-F8 | 1.339 |
| C7-F9 | 1.339 |
| C7-F10 | 1.341 |
| C6-C11 | 1.527 |
| C11-C12 | 1.523 |
| C12-C3 | 1.532 |

| angle | value (degrees) |
| --- | --- |
| N1-C2-C3 | 178.5 |
| C2-C3-C4 | 110.6 |
| C2-C3-C12 | 110.6 |
| C4-C3-C12 | 110.8 |
| C3-C4-C5 | 110.7 |
| C4-C5-C6 | 110.8 |
| C5-C6-C7 | 110.9 |
| C5-C6-C11 | 111.0 |
| C7-C6-C11 | 110.9 |
| C6-C7-F8 | 111.7 |
| C6-C7-F9 | 111.7 |
| C6-C7-F10 | 112.1 |
| F8-C7-F9 | 107.0 |
| F8-C7-F10 | 107.0 |

N#C[C@H]1CC[C@H](F)CC1

| bond | length (Å) |
| --- | --- |
| N1#C2 | 1.157 |
| C2-C3 | 1.469 |
| C3-C4 | 1.535 |
| C4-C5 | 1.524 |
| C5-C6 | 1.515 |
| C6-F7 | 1.402 |
| C6-C8 | 1.515 |
| C8-C9 | 1.525 |
| C9-C3 | 1.535 |

| angle | value (degrees) |
| --- | --- |
| N1-C2-C3 | 177.8 |
| C2-C3-C4 | 110.1 |
| C2-C3-C9 | 110.2 |
| C4-C3-C9 | 110.3 |
| C3-C4-C5 | 111.4 |
| C4-C5-C6 | 111.5 |
| C5-C6-F7 | 108.1 |
| C5-C6-C8 | 112.5 |
| F7-C6-C8 | 108.0 |
| C6-C8-C9 | 111.5 |
| C8-C9-C3 | 111.4 |

NC(=O)[C@H]1CC[C@H](C(N)=O)CC1

| bond | length (Å) |
| --- | --- |
| N1-C2 | 1.360 |
| C2=O3 | 1.217 |
| C2-C4 | 1.516 |
| C4-C5 | 1.529 |
| C5-C6 | 1.523 |
| C6-C7 | 1.530 |
| C7-C8 | 1.515 |
| C8-N9 | 1.359 |
| C8=O10 | 1.217 |
| C7-C11 | 1.529 |
| C11-C12 | 1.523 |
| C12-C4 | 1.530 |

| angle | value (degrees) |
| --- | --- |
| N1-C2-O3 | 122.1 |
| N1-C2-C4 | 115.8 |
| O3-C2-C4 | 122.1 |
| C2-C4-C5 | 109.7 |
| C2-C4-C12 | 109.6 |
| C5-C4-C12 | 110.3 |
| C4-C5-C6 | 111.3 |
| C5-C6-C7 | 111.2 |
| C6-C7-C8 | 109.6 |
| C6-C7-C11 | 110.3 |
| C8-C7-C11 | 109.6 |
| C7-C8-N9 | 115.8 |
| C7-C8-O10 | 122.1 |
| N9-C8-O10 | 122.1 |